Electron affinities of radicals, calculated (isolated molecules, 298.15 K, ±1.9 kJ/mol)

radical: anion | electron affinity (kJ/mol)
[O]Cc1ccc(Br)s1: [O-]Cc1ccc(Br)s1 | 245
[O]Cc1ccc(CO)s1: [O-]Cc1ccc(CO)s1 | 235
[O]c1ccc(Br)s1: [O-]c1ccc(Br)s1 | 222
[O]c1ccc(C2CC2)s1: [O-]c1ccc(C2CC2)s1 | 187
[O]c1ccc(Cl)s1: [O-]c1ccc(Cl)s1 | 217